Isomers of C13H15NO2, computed (isolated molecules, 298.15 K, from a machine-learned potential, ±0.3 kcal/mol)

{"isomer": "C=C(/C=C\\NC(C)=O)c1ccc(OC)cc1", "enthalpy_above_the_lowest_of_these_kcal_per_mol": 0.0}
{"isomer": "C=C(/C=C/NC(C)=O)c1ccc(OC)cc1", "enthalpy_above_the_lowest_of_these_kcal_per_mol": 0.9}